Computed positions (Å), relaxed molecules. Atoms in the order of the SMILES, hydrogens last

ClC[C@@H]1CC[C@H](Cc2ccccc2)CC1

Cl1: at (2.844, -4.633, 0.610)
C2: at (2.983, -2.872, 0.904)
C3: at (1.780, -2.109, 0.391)
C4: at (1.662, -2.131, -1.127)
C5: at (0.337, -1.498, -1.573)
C6: at (-0.141, -0.395, -0.616)
C7: at (-1.089, 0.570, -1.333)
C8: at (-1.764, 1.537, -0.401)
C9: at (-2.789, 1.099, 0.441)
C10: at (-3.397, 1.969, 1.338)
C11: at (-2.989, 3.298, 1.407)
C12: at (-1.973, 3.747, 0.572)
C13: at (-1.367, 2.871, -0.324)
C14: at (1.068, 0.308, -0.011)
C15: at (1.868, -0.652, 0.880)
H16: at (3.099, -2.751, 1.978)
H17: at (3.894, -2.545, 0.407)
H18: at (0.886, -2.576, 0.815)
H19: at (1.743, -3.150, -1.503)
H20: at (2.506, -1.573, -1.543)
H21: at (0.456, -1.075, -2.574)
H22: at (-0.436, -2.266, -1.649)
H23: at (-0.702, -0.857, 0.203)
H24: at (-1.845, -0.014, -1.862)
H25: at (-0.523, 1.118, -2.092)
H26: at (-3.114, 0.068, 0.389)
H27: at (-4.191, 1.612, 1.979)
H28: at (-3.462, 3.976, 2.103)
H29: at (-1.652, 4.779, 0.616)
H30: at (-0.576, 3.227, -0.971)
H31: at (1.695, 0.677, -0.828)
H32: at (0.760, 1.181, 0.565)
H33: at (2.917, -0.341, 0.900)
H34: at (1.507, -0.597, 1.909)

C=C(C)[C@H]1C=C1C(F)F

C1: at (1.795, 0.305, 0.243)
C2: at (0.891, -0.673, 0.126)
C3: at (1.227, -2.020, -0.437)
C4: at (-0.535, -0.492, 0.539)
C5: at (-0.923, 0.602, 1.502)
C6: at (-1.242, 0.807, 0.266)
C7: at (-1.704, 1.698, -0.811)
F8: at (-2.734, 1.123, -1.485)
F9: at (-2.157, 2.868, -0.299)
H10: at (2.819, 0.157, -0.068)
H11: at (1.532, 1.269, 0.657)
H12: at (2.273, -2.081, -0.727)
H13: at (0.609, -2.235, -1.310)
H14: at (1.024, -2.802, 0.296)
H15: at (-1.128, -1.401, 0.526)
H16: at (-0.832, 0.959, 2.509)
H17: at (-0.915, 1.919, -1.527)

CC(=O)/C=C\OCc1ccc([N+](=O)[O-])cc1

C1: at (1.106, -2.471, 2.930)
C2: at (2.174, -2.723, 1.898)
O3: at (2.787, -3.775, 1.873)
C4: at (2.493, -1.688, 0.896)
C5: at (1.948, -0.473, 0.749)
O6: at (0.978, 0.031, 1.547)
C7: at (0.482, 1.297, 1.139)
C8: at (-0.381, 1.223, -0.095)
C9: at (-1.016, 0.036, -0.456)
C10: at (-1.834, -0.009, -1.578)
C11: at (-2.005, 1.148, -2.320)
N12: at (-2.866, 1.105, -3.510)
O13: at (-3.410, 0.045, -3.776)
O14: at (-2.985, 2.135, -4.156)
C15: at (-1.388, 2.342, -1.986)
C16: at (-0.568, 2.369, -0.867)
H17: at (1.353, -1.592, 3.523)
H18: at (0.152, -2.264, 2.447)
H19: at (1.025, -3.347, 3.566)
H20: at (3.272, -1.958, 0.199)
H21: at (2.282, 0.186, -0.046)
H22: at (1.313, 1.988, 0.976)
H23: at (-0.100, 1.661, 1.984)
H24: at (-0.863, -0.854, 0.135)
H25: at (-2.333, -0.917, -1.879)
H26: at (-1.545, 3.217, -2.598)
H27: at (-0.069, 3.290, -0.595)

C[S@](=O)/C=C/C=C\C(C)(C)C

C1: at (0.337, -0.014, 4.579)
S2: at (-0.991, 0.600, 3.531)
O3: at (-1.658, -0.589, 2.951)
C4: at (0.056, 1.279, 2.275)
C5: at (-0.012, 0.784, 1.034)
C6: at (0.759, 1.311, -0.078)
C7: at (0.761, 0.860, -1.344)
C8: at (-0.012, -0.294, -1.954)
C9: at (0.348, -0.367, -3.439)
C10: at (0.377, -1.621, -1.296)
C11: at (-1.525, -0.071, -1.841)
H12: at (0.903, -0.748, 4.010)
H13: at (0.970, 0.818, 4.885)
H14: at (-0.129, -0.471, 5.447)
H15: at (0.664, 2.131, 2.558)
H16: at (-0.682, -0.053, 0.886)
H17: at (1.399, 2.155, 0.153)
H18: at (1.414, 1.388, -2.032)
H19: at (-0.175, -1.195, -3.918)
H20: at (0.069, 0.554, -3.952)
H21: at (1.421, -0.519, -3.573)
H22: at (0.125, -1.645, -0.238)
H23: at (-0.145, -2.445, -1.786)
H24: at (1.449, -1.795, -1.391)
H25: at (-1.866, -0.059, -0.808)
H26: at (-2.053, -0.875, -2.359)
H27: at (-1.808, 0.875, -2.302)